# Geometry (calculated, gas phase, Å, at the energy minimum)

22
C9H12O
H 0.7416 -3.2151 2.7424
C 0.6775 0.9671 -1.0286
H 0.5702 0.0777 1.5176
H -0.9571 -2.8286 2.7879
H -2.1413 2.8704 -2.9544
H 0.2046 -1.0455 -1.3660
H 0.7016 0.2625 5.1161
C 0.0294 -2.3993 2.5962
C 0.7226 1.3865 -2.4635
O -0.1824 2.4370 -2.7535
C 0.2925 -1.3583 3.5859
H 0.5221 0.5236 -3.1106
C 0.4080 -0.2801 -0.6226
C 0.5116 -0.4934 4.3957
H 0.8704 1.7419 -0.2935
H -0.1040 -2.6944 0.4234
C 0.0952 -1.9315 1.1683
C 0.3697 -0.6840 0.7724
C -1.5271 2.0136 -2.6941
H 1.7071 1.7805 -2.7143
H -1.7134 1.2058 -3.4094
H -1.7987 1.6636 -1.6955
SMILES: C#CC/C=C/C=C/COC

15
C7H7Cl
C -0.0695 0.0598 1.0435
C -1.9564 -2.8904 0.9233
H 1.0016 -1.7596 1.3169
H 0.5945 -1.4404 -0.3544
H 0.9134 0.2080 -1.5378
Cl 0.6269 3.8501 -1.2525
C 0.6807 1.1498 -1.0595
C 0.9181 2.2400 -1.7974
C 0.2187 -1.3660 0.6641
H -2.8248 -3.4917 1.0269
H -0.4893 0.1973 2.0318
H -0.1028 2.1133 0.7053
C -0.9686 -2.2116 0.8015
H 1.3131 2.1946 -2.7990
C 0.1445 1.1468 0.2871
SMILES: C#CC/C=C\C=C/Cl

17
C7H9N
C 0.8803 0.4563 1.1113
H -0.4860 -1.2298 -0.5251
C 1.2330 0.7815 -0.3150
C -0.3534 0.4608 1.6359
C 1.9170 -0.3353 -0.9712
C -1.6254 0.6765 0.9437
N -1.3008 -0.8211 -0.9567
H -1.8432 -1.4881 -1.4757
H 1.7186 0.2438 1.7634
H 2.9730 -2.1011 -1.9234
H 0.3413 1.0456 -0.8810
H -3.0221 0.2664 -0.5631
H -2.3467 1.3205 1.4274
C -2.0334 0.0556 -0.1782
H -0.4256 0.3001 2.7067
H 1.8983 1.6479 -0.3271
C 2.4750 -1.2796 -1.4720
SMILES: C#CC/C=C\C=C/N

17
C7H9N
C -2.7536 -0.2852 0.8558
N 2.7113 -0.1553 -2.2750
C 1.0722 -0.0217 -0.4856
H -4.7906 0.6024 0.4092
C -3.8367 0.1878 0.6202
H -1.5238 -1.5324 1.9872
H 0.4734 -0.8018 -0.9406
H 3.2460 0.4793 -2.8416
H -1.0911 -1.4243 0.2967
C -0.4320 0.2346 1.4958
H -0.6317 0.7848 2.4059
H 2.7977 1.1686 -0.6711
H 2.0657 -0.7004 -2.8216
C 2.1888 0.3885 -1.1114
C -1.4287 -0.8378 1.1496
H 1.2831 1.3533 1.1544
C 0.6502 0.5594 0.7719
SMILES: C#CC/C=C\C=C\N

23
C9H13N
N 2.1304 -0.4255 -1.2239
H -0.4782 0.1273 -0.6448
H 2.2309 0.6098 -3.0147
C 1.3600 -0.7732 -0.1359
H -0.0486 -1.5909 1.9105
C -1.9338 -0.8026 1.5489
C 3.5368 -0.1990 -0.9570
C 1.5461 0.4860 -2.1791
H 0.6116 0.0756 -2.5574
H 1.8896 -1.3687 0.5998
H 4.0946 -0.2382 -1.8908
H 3.7192 0.7721 -0.4815
H -2.4846 0.3553 -0.1775
H -2.3084 -1.2287 2.4704
H -3.7506 -0.6864 0.4321
C -0.6451 -0.9958 1.2266
C -3.5052 1.0924 1.4911
C -2.9346 -0.0265 0.7372
C -3.9670 2.0040 2.1303
H 1.3406 1.4713 -1.7410
H 3.9104 -0.9807 -0.2990
C 0.0558 -0.4877 0.0650
H -4.3700 2.8102 2.6906
SMILES: C#CC/C=C\C=C\N(C)C

25
C13H11Cl
H 2.8319 -0.4985 -1.5919
C -3.0794 0.3365 0.2069
C 4.2452 -0.5338 0.0108
C 2.0610 -0.0689 1.6710
C 4.4146 -0.4223 1.3823
C -0.6424 0.0767 0.2944
H 1.2264 0.1179 2.3316
C -4.2977 0.3308 -3.1336
H 3.4815 -0.0997 3.2835
H -3.1076 0.3839 1.2901
C 2.9686 -0.4112 -0.5222
Cl 5.9971 -0.5756 2.0653
C -4.4141 0.4569 -0.4743
C 3.3280 -0.1884 2.2183
C 1.8541 -0.1819 0.2902
H 0.5314 -0.1164 -1.4187
C -1.9019 0.1829 -0.4118
H -4.8828 1.3997 -0.1811
H -5.0778 -0.3305 -0.1084
H -4.2555 0.2793 -4.1930
C -4.3566 0.3890 -1.9317
H -0.6851 0.1195 1.3772
C 0.5372 -0.0694 -0.3344
H 5.0986 -0.7135 -0.6257
H -1.8743 0.1367 -1.4949
SMILES: C#CC/C=C/C=C/c1ccc(Cl)cc1